Reaction enthalpies from bond strengths (calculated, gas phase, 298.15 K, bond dissociation enthalpies in kcal/mol, ±0.5 kcal/mol):

C#Cc1nc(SC)co1 + F (hydrogen fluoride) -> C#CF (fluoroacetylene) + CSc1cocn1: ΔH 31.2 kcal/mol
  broken: C-C in C#Cc1nc(SC)co1 142.8, F-H in F (hydrogen fluoride) 136.3
  formed: C-F in C#CF (fluoroacetylene) 129.6, C-H in CSc1cocn1 118.3